Calculated positions (Å) and forces (kcal/mol/Å, ±0.2), a distorted molecule. Atoms in the order of the SMILES, hydrogens last

## CC#C/C(O)=C\C(=O)CC(C)=O

Energy above the relaxed shape: 79.3 kcal/mol

atom,x (Å),y (Å),z (Å),Fx (kcal/mol/Å),Fy (kcal/mol/Å),Fz (kcal/mol/Å)
C1,-0.404,-2.593,1.651,-25.5,-72.4,83.3
C2,0.292,-1.854,0.665,26.5,15.4,-47.4
C3,0.835,-1.268,-0.272,-45.6,-49.8,77.4
C4,1.480,-0.549,-1.208,79.1,74.6,-94.2
O5,2.807,-0.943,-1.632,-45.8,-106.4,79.9
C6,1.145,0.613,-1.832,-28.0,49.4,-38.2
C7,-0.150,1.459,-1.710,30.3,-313.6,131.1
O8,-0.189,2.529,-1.959,-16.6,263.0,-77.9
C9,-1.300,0.686,-0.896,72.6,29.8,37.2
C10,-1.249,0.887,0.693,-47.5,-42.3,30.3
C11,-0.392,1.990,1.266,7.8,48.8,-42.2
O12,-2.024,0.210,1.435,54.4,41.7,-56.4
H13,-0.738,-3.751,1.336,19.8,74.7,10.7
H14,-1.338,-2.016,2.014,33.1,-22.2,-15.7
H15,0.279,-2.804,2.667,-37.3,17.3,-61.9
H16,2.812,-1.922,-1.112,17.1,85.2,-52.1
H17,1.745,1.212,-2.614,-1.7,-40.0,33.9
H18,-2.092,1.271,-1.147,-68.9,23.3,-19.8
H19,-1.312,-0.337,-1.163,-12.5,-20.1,-2.6
H20,-0.572,2.252,2.315,-2.7,-14.4,-6.7
H21,0.718,1.739,1.106,-37.3,14.7,0.2
H22,-0.717,2.999,0.638,28.8,-56.9,31.3